**Calculated electron affinities of radicals (isolated molecules, 298.15 K, from a machine-learned potential, ±0.5 kcal/mol)**

radical                 anion                    electron affinity (kcal/mol)
CCC=CC(=O)[CH]N(C)C     CCC=CC(=O)[CH-]N(C)C     29.2
CCC=CC(=O)[CH]O         CCC=CC(=O)[CH-]O         37.0
CCC=CC(=O)[CH]OC        CCC=CC(=O)[CH-]OC        37.2
[CH2]C(=O)NCC(=O)C=CCC  [CH2-]C(=O)NCC(=O)C=CCC  40.9
CCC=CC(=O)[CH]SC        CCC=CC(=O)[CH-]SC        44.0
CCC=CC(=O)[CH]NC(C)=O   CCC=CC(=O)[CH-]NC(C)=O   45.1
CCC=CC(=O)[CH]c1ccccc1  CCC=CC(=O)[CH-]c1ccccc1  50.4
CCC=CC(=O)C[O]          CCC=CC(=O)C[O-]          52.8
CCCC(=O)C=C[CH]C(=O)O   CCCC(=O)C=C[CH-]C(=O)O   57.6
CCC=CC(=O)C[N]C(C)=O    CCC=CC(=O)C[N-]C(C)=O    71.3
CCCC(=O)C=CCC([O])=O    CCCC(=O)C=CCC(=O)[O-]    89.5